**Geometry and vibrations, computed (gas phase, Å, at the energy minimum)**

CN(c1cnnc2c1CCC2)[C@H]1CCC[C@@H]2CCC[C@H]21, C17H25N3:

45
CN(c1cnnc2c1CCC2)[C@H]1CCC[C@@H]2CCC[C@H]21
C -2.16 -0.76 0.60
N -0.91 -0.02 0.65
C -0.71 0.76 1.78
C -1.57 0.69 2.91
N -1.47 1.43 4.00
N -0.51 2.35 4.11
C 0.31 2.48 3.07
C 0.28 1.73 1.90
C 1.33 2.24 0.94
C 1.66 3.63 1.51
C 1.40 3.51 3.02
C 0.28 -0.67 0.08
C 0.55 -2.09 0.62
C -0.14 -3.24 -0.13
C 0.11 -3.17 -1.63
C -0.36 -1.83 -2.16
C -0.10 -1.49 -3.62
C -0.29 0.04 -3.68
C -0.09 0.55 -2.23
C 0.36 -0.68 -1.45
H -2.31 -1.14 -0.40
H -2.99 -0.08 0.83
H -2.20 -1.60 1.31
H -2.38 -0.02 2.93
H 0.98 2.27 -0.09
H 2.22 1.60 0.97
H 2.67 3.95 1.27
H 0.97 4.36 1.08
H 1.11 4.45 3.49
H 2.29 3.14 3.54
H 1.11 -0.06 0.43
H 0.30 -2.12 1.68
H 1.63 -2.25 0.55
H -1.21 -3.23 0.06
H 0.23 -4.18 0.28
H -0.40 -4.00 -2.14
H 1.18 -3.28 -1.84
H -1.44 -1.75 -1.99
H -0.75 -2.02 -4.31
H 0.93 -1.76 -3.87
H -1.29 0.29 -4.03
H 0.41 0.50 -4.37
H -1.03 0.93 -1.81
H 0.63 1.37 -2.18
H 1.42 -0.85 -1.67

Harmonic vibrations (cm^-1): 28, 36, 74, 84, 104, 145, 151, 160, 186, 193, 222, 253, 284, 295, 320, 330, 344, 379, 396, 451, 488, 498, 517, 535, 548, 575, 603, 626, 629, 664, 752, 769, 776, 787, 823, 849, 871, 874, 883, 901, 906, 907, 918, 923, 932, 972, 981, 1022, 1025, 1033, 1046, 1060, 1067, 1081, 1091, 1098, 1129, 1143, 1146, 1147, 1156, 1179, 1198, 1204, 1218, 1227, 1235, 1249, 1253, 1256, 1260, 1284, 1302, 1311, 1315, 1328, 1329, 1332, 1336, 1343, 1348, 1361, 1369, 1378, 1389, 1398, 1403, 1409, 1446, 1465, 1478, 1480, 1484, 1491, 1492, 1495, 1502, 1503, 1509, 1511, 1522, 1530, 1588, 1614, 2966, 2993, 3006, 3017, 3018, 3019, 3034, 3040, 3042, 3050, 3056, 3064, 3066, 3070, 3088, 3089, 3096, 3099, 3102, 3115, 3115, 3125, 3135, 3172, 3211
Zero-point energy: 1054.5 kJ/mol
Entropy at 298.15 K (vibrations below 60 cm^-1 counted as 60): 552.3 J/(mol K)
Rotational constants (GHz): 0.647, 0.219, 0.188

CN(c1cnnc2c1CCC2)[C@H]1CCC[C@@H]2CCC[C@@H]21, C17H25N3:

45
CN(c1cnnc2c1CCC2)[C@H]1CCC[C@@H]2CCC[C@@H]21
C -0.79 -1.12 2.65
N -0.19 -0.91 1.34
C 0.19 -2.04 0.64
C -0.13 -3.34 1.10
N 0.21 -4.48 0.51
N 0.93 -4.46 -0.61
C 1.27 -3.27 -1.08
C 0.95 -2.04 -0.52
C 1.59 -0.93 -1.33
C 2.67 -1.68 -2.13
C 2.12 -3.09 -2.32
C -0.76 0.20 0.56
C -2.25 0.02 0.29
C -2.77 1.06 -0.72
C -1.75 2.18 -0.97
C -1.15 2.70 0.33
C -0.01 3.70 0.07
C 1.25 2.83 0.09
C 0.99 1.91 1.28
C -0.50 1.57 1.19
H -0.89 -0.17 3.15
H -0.14 -1.75 3.25
H -1.78 -1.59 2.60
H -0.71 -3.48 2.01
H 1.99 -0.13 -0.71
H 0.86 -0.48 -2.01
H 2.91 -1.18 -3.07
H 3.58 -1.72 -1.54
H 2.88 -3.86 -2.40
H 1.48 -3.16 -3.20
H -0.24 0.18 -0.40
H -2.44 -0.99 -0.07
H -2.79 0.12 1.23
H -3.70 1.50 -0.36
H -3.00 0.58 -1.67
H -0.95 1.82 -1.62
H -2.23 3.00 -1.50
H -1.95 3.18 0.90
H 0.05 4.43 0.87
H -0.14 4.24 -0.87
H 2.17 3.40 0.18
H 1.32 2.24 -0.83
H 1.20 2.46 2.20
H 1.61 1.01 1.30
H -0.96 1.57 2.18

Harmonic vibrations (cm^-1): 29, 37, 52, 70, 112, 148, 153, 164, 179, 204, 226, 243, 279, 294, 307, 357, 365, 375, 421, 429, 465, 499, 519, 543, 558, 578, 592, 628, 647, 700, 719, 763, 768, 801, 845, 871, 874, 881, 900, 907, 909, 911, 917, 929, 933, 965, 991, 1023, 1025, 1042, 1053, 1056, 1060, 1064, 1072, 1094, 1097, 1134, 1148, 1150, 1161, 1183, 1198, 1204, 1208, 1222, 1234, 1244, 1252, 1260, 1261, 1281, 1297, 1313, 1314, 1316, 1328, 1333, 1339, 1344, 1347, 1352, 1366, 1371, 1373, 1390, 1398, 1403, 1438, 1465, 1476, 1484, 1490, 1492, 1494, 1498, 1506, 1508, 1510, 1515, 1517, 1529, 1588, 1612, 2999, 3011, 3020, 3031, 3031, 3034, 3039, 3041, 3044, 3047, 3057, 3062, 3069, 3076, 3090, 3092, 3095, 3095, 3102, 3104, 3115, 3125, 3140, 3149, 3210
Zero-point energy: 1054.9 kJ/mol
Entropy at 298.15 K (vibrations below 60 cm^-1 counted as 60): 553.4 J/(mol K)
Rotational constants (GHz): 0.580, 0.243, 0.211

COB(O)[C@H]1CCC[C@H](C=O)C1, C8H15BO3:

27
COB(O)[C@H]1CCC[C@H](C=O)C1
C 2.62 1.31 -2.85
O 2.00 0.66 -1.74
B 0.86 1.17 -1.22
O 0.34 2.30 -1.78
C 0.21 0.41 0.01
C -1.07 1.06 0.55
C -1.62 0.30 1.76
C -1.87 -1.17 1.43
C -0.63 -1.84 0.84
C 0.45 -2.07 1.87
O 0.34 -1.89 3.06
C -0.06 -1.06 -0.34
H 3.52 0.75 -3.08
H 1.96 1.31 -3.71
H 2.88 2.33 -2.60
H -0.47 2.58 -1.35
H 0.95 0.43 0.82
H -0.89 2.10 0.82
H -1.83 1.06 -0.24
H -0.90 0.37 2.57
H -2.54 0.76 2.10
H -2.19 -1.70 2.32
H -2.67 -1.24 0.69
H -0.89 -2.85 0.49
H 1.41 -2.44 1.45
H -0.77 -1.11 -1.17
H 0.86 -1.53 -0.70

Harmonic vibrations (cm^-1): 24, 58, 77, 97, 103, 148, 171, 214, 260, 267, 301, 330, 378, 425, 463, 530, 572, 590, 664, 688, 776, 795, 850, 868, 893, 912, 940, 981, 1006, 1032, 1062, 1070, 1086, 1122, 1138, 1167, 1190, 1195, 1216, 1229, 1261, 1295, 1318, 1323, 1354, 1359, 1378, 1384, 1391, 1402, 1419, 1423, 1482, 1490, 1499, 1507, 1508, 1511, 1517, 1777, 2900, 2976, 2988, 2998, 3024, 3032, 3036, 3047, 3050, 3076, 3089, 3097, 3122, 3149, 3876
Zero-point energy: 609.8 kJ/mol
Entropy at 298.15 K (vibrations below 60 cm^-1 counted as 60): 470.6 J/(mol K)
Rotational constants (GHz): 1.692, 0.522, 0.446

COB(O)[C@H]1CCC[C@@H](C=O)C1, C8H15BO3:

27
COB(O)[C@H]1CCC[C@@H](C=O)C1
C 1.25 3.96 -0.86
O 1.31 2.55 -0.69
B 0.16 1.83 -0.62
O -1.03 2.51 -0.72
C 0.27 0.27 -0.44
C 1.20 -0.10 0.72
C 1.35 -1.61 0.88
C -0.01 -2.28 1.05
C -0.93 -1.93 -0.13
C -2.25 -2.63 0.05
O -3.32 -2.08 0.11
C -1.08 -0.43 -0.28
H 2.27 4.32 -0.92
H 0.71 4.22 -1.77
H 0.75 4.43 -0.01
H -1.79 1.93 -0.65
H 0.74 -0.12 -1.36
H 0.79 0.31 1.65
H 2.17 0.37 0.58
H 1.84 -2.01 -0.01
H 1.99 -1.84 1.73
H -0.47 -1.94 1.97
H 0.11 -3.37 1.12
H -0.48 -2.36 -1.04
H -2.19 -3.73 0.16
H -1.74 -0.23 -1.14
H -1.60 -0.05 0.60

Harmonic vibrations (cm^-1): 27, 77, 79, 84, 97, 154, 170, 200, 264, 277, 291, 339, 366, 414, 438, 482, 565, 585, 663, 693, 784, 812, 853, 874, 888, 939, 958, 968, 993, 1051, 1066, 1080, 1092, 1126, 1147, 1164, 1190, 1199, 1214, 1249, 1276, 1295, 1306, 1320, 1338, 1364, 1371, 1382, 1388, 1401, 1417, 1425, 1489, 1490, 1495, 1506, 1508, 1511, 1517, 1774, 2906, 2979, 2989, 3008, 3012, 3018, 3022, 3047, 3058, 3069, 3078, 3094, 3121, 3148, 3878
Zero-point energy: 609.6 kJ/mol
Entropy at 298.15 K (vibrations below 60 cm^-1 counted as 60): 471.8 J/(mol K)
Rotational constants (GHz): 1.657, 0.499, 0.398